**Bond dissociation enthalpies, computed (isolated molecules, 298.15 K, some bonds left out, machine-learned potential, ±1.9 kJ/mol)**

NCC#CCC1CC1

bond,radicals formed,bond dissociation enthalpy (kJ/mol)
C-C,[C]#CCN + [CH2]C1CC1,507
C-C,[CH2]N + [C]#CCC1CC1,487
C-H,NCC#CCC1[CH]C1 + [H] (hydrogen atom),456
C-H,NCC#CC[C]1CC1 + [H] (hydrogen atom),447
N-H,[NH]CC#CCC1CC1 + [H] (hydrogen atom),423
C-C,[CH2]C#CCN + [CH]1CC1,365
C-H,NCC#C[CH]C1CC1 + [H] (hydrogen atom),360
C-H,N[CH]C#CCC1CC1 + [H] (hydrogen atom),343
C-N,[NH2] (amino radical) + [CH2]C#CCC1CC1,307

NCC#CCCO

bond,radicals formed,bond dissociation enthalpy (kJ/mol)
C-C,[C]#CCN + [CH2]CO,524
C-C,[CH2]N + [C]#CCCO,486
O-H,NCC#CCC[O] + [H] (hydrogen atom),443
N-H,[NH]CC#CCCO + [H] (hydrogen atom),423
C-O,[CH2]CC#CCN + [OH] (hydroxyl radical),402
C-H,NCC#CC[CH]O + [H] (hydrogen atom),401
C-H,NCC#C[CH]CO + [H] (hydrogen atom),377
C-H,N[CH]C#CCCO + [H] (hydrogen atom),341
C-C,[CH2]C#CCN + [CH2]O,319
C-N,[NH2] (amino radical) + [CH2]C#CCCO,308

NCC#CCN

bond,radicals formed,bond dissociation enthalpy (kJ/mol)
C-C,[CH2]N + [C]#CCN,485
N-H,[NH]CC#CCN + [H] (hydrogen atom),423
C-H,N[CH]C#CCN + [H] (hydrogen atom),341
C-N,[NH2] (amino radical) + [CH2]C#CCN,307

NCC#CCc1ccccc1

bond,radicals formed,bond dissociation enthalpy (kJ/mol)
C-C,[CH2]N + [C]#CCc1ccccc1,486
C-H,NCC#CCc1cc[c]cc1 + [H] (hydrogen atom),472
C-H,NCC#CCc1[c]cccc1 + [H] (hydrogen atom),471
C-H,NCC#CCc1c[c]ccc1 + [H] (hydrogen atom),471
C-C,[C]#CCN + [CH2]c1ccccc1 (benzyl radical),463
C-C,[CH2]C#CCN + [c]1ccccc1 (phenyl radical),377
C-H,N[CH]C#CCc1ccccc1 + [H] (hydrogen atom),343
C-H,NCC#C[CH]c1ccccc1 + [H] (hydrogen atom),328
C-N,[NH2] (amino radical) + [CH2]C#CCc1ccccc1,305

NCCC#CCBr

bond,radicals formed,bond dissociation enthalpy (kJ/mol)
C-C,[CH2]CN + [C]#CCBr,532
C-C,[C]#CCCN + [CH2]Br,510
N-H,[NH]CCC#CCBr + [H] (hydrogen atom),420
C-H,N[CH]CC#CCBr + [H] (hydrogen atom),386
C-H,NC[CH]C#CCBr + [H] (hydrogen atom),372
C-H,NCCC#C[CH]Br + [H] (hydrogen atom),369
C-N,[NH2] (amino radical) + [CH2]CC#CCBr,366
C-C,[CH2]N + [CH2]C#CCBr,301
C-Br,[CH2]C#CCCN + [Br] (bromine atom),239

NCCC#CCC=O

bond,radicals formed,bond dissociation enthalpy (kJ/mol)
C-C,[CH2]CN + [C]#CCC=O,530
C-C,[C]#CCCN + [CH2]C=O,487
N-H,[NH]CCC#CCC=O + [H] (hydrogen atom),422
C-H,N[CH]CC#CCC=O + [H] (hydrogen atom),389
C-H,NCCC#CC[C]=O + [H] (hydrogen atom),375
C-H,NC[CH]C#CCC=O + [H] (hydrogen atom),375
C-N,[NH2] (amino radical) + [CH2]CC#CCC=O,367
C-H,NCCC#C[CH]C=O + [H] (hydrogen atom),345
C-C,[CH2]N + [CH2]C#CCC=O,304
C-C,[CH2]C#CCCN + [CH]=O (formyl radical),299